## Calculated conformers (gas phase, atoms numbered as in the SMILES, hydrogens last, from a machine-learned potential, ±0.1 kcal/mol)

### COC(=O)[C@H](C)CC#N

conformer	shape	energy above the lowest (kcal/mol)
1	C1-O2-C3-O4 -1°; O2-C3-C5-C6 -74°; C3-C5-C7-C8 -177°	0.00
2	C1-O2-C3-O4 0°; O2-C3-C5-C6 -87°; C3-C5-C7-C8 -66°	0.60
3	C1-O2-C3-O4 1°; O2-C3-C5-C6 171°; C3-C5-C7-C8 61°	1.00
4	C1-O2-C3-O4 1°; O2-C3-C5-C6 87°; C3-C5-C7-C8 -175°	1.28
5	C1-O2-C3-O4 -2°; O2-C3-C5-C6 87°; C3-C5-C7-C8 -57°	1.42

### CCCNC(=O)NCO

conformer	shape	energy above the lowest (kcal/mol)
1	C1-C2-C3-N4 -63°; C2-C3-N4-C5 -83°; C3-N4-C5-O6 4°; N4-C5-N7-C8 -172°; C5-N7-C8-O9 62°; hydrogen bond O9-H···O6 2.26 Å	0.00
2	C1-C2-C3-N4 -62°; C2-C3-N4-C5 -87°; C3-N4-C5-O6 -176°; N4-C5-N7-C8 172°; C5-N7-C8-O9 -62°; hydrogen bond O9-H···O6 2.23 Å	1.00
3	C1-C2-C3-N4 180°; C2-C3-N4-C5 170°; C3-N4-C5-O6 -165°; N4-C5-N7-C8 171°; C5-N7-C8-O9 -61°; hydrogen bond O9-H···O6 2.24 Å	1.03
4	C1-C2-C3-N4 -63°; C2-C3-N4-C5 -78°; C3-N4-C5-O6 -9°; N4-C5-N7-C8 20°; C5-N7-C8-O9 -76°; hydrogen bond N4-H···O9 2.18 Å	1.28
5	C1-C2-C3-N4 64°; C2-C3-N4-C5 179°; C3-N4-C5-O6 -164°; N4-C5-N7-C8 169°; C5-N7-C8-O9 -61°; hydrogen bond O9-H···O6 2.25 Å	1.36

### CC(=O)N[C@]1(P(C)C)CCCc2c[nH]c(C)c21

conformer	shape	energy above the lowest (kcal/mol)
1	C1-C2-N4-C5 179°; C2-N4-C5-P6 59°; N4-C5-P6-C7 -99°	0.00
2	C1-C2-N4-C5 177°; C2-N4-C5-P6 58°; N4-C5-P6-C7 -108°	1.22
3	C1-C2-N4-C5 169°; C2-N4-C5-P6 -177°; N4-C5-P6-C7 179°	2.54
4	C1-C2-N4-C5 173°; C2-N4-C5-P6 -170°; N4-C5-P6-C7 163°	3.11
5	C1-C2-N4-C5 -7°; C2-N4-C5-P6 -172°; N4-C5-P6-C7 53°	4.22

### FC(F)COCc1ccccc1

conformer	shape	energy above the lowest (kcal/mol)
1	F1-C2-C4-O5 173°; C2-C4-O5-C6 176°; C4-O5-C6-C7 -67°; O5-C6-C7-C8 -43°	0.00
2	F1-C2-C4-O5 173°; C2-C4-O5-C6 179°; C4-O5-C6-C7 67°; O5-C6-C7-C8 53°	0.06
3	F1-C2-C4-O5 172°; C2-C4-O5-C6 175°; C4-O5-C6-C7 -177°; O5-C6-C7-C8 43°	0.82
4	F1-C2-C4-O5 64°; C2-C4-O5-C6 98°; C4-O5-C6-C7 -68°; O5-C6-C7-C8 112°	0.83
5	F1-C2-C4-O5 71°; C2-C4-O5-C6 -85°; C4-O5-C6-C7 -167°; O5-C6-C7-C8 -135°	1.11

### CS(=O)(=O)COC(=O)[C@H](N)C1CC1

conformer	shape	energy above the lowest (kcal/mol)
1	C1-S2-C5-O6 -65°; S2-C5-O6-C7 98°; C5-O6-C7-O8 4°; O6-C7-C9-N10 -147°; C7-C9-N10-H20 -53°	0.00
2	C1-S2-C5-O6 106°; S2-C5-O6-C7 -77°; C5-O6-C7-O8 -3°; O6-C7-C9-N10 -166°; C7-C9-N10-H20 -36°	0.62
3	C1-S2-C5-O6 108°; S2-C5-O6-C7 -75°; C5-O6-C7-O8 -4°; O6-C7-C9-N10 -143°; C7-C9-N10-H20 -58°	1.29
4	C1-S2-C5-O6 -68°; S2-C5-O6-C7 96°; C5-O6-C7-O8 0°; O6-C7-C9-N10 151°; C7-C9-N10-H20 171°	1.62
5	C1-S2-C5-O6 67°; S2-C5-O6-C7 -97°; C5-O6-C7-O8 3°; O6-C7-C9-N10 -154°; C7-C9-N10-H20 -172°	1.72

### NC(=O)c1cc(CO)on1

conformer	shape	energy above the lowest (kcal/mol)
1	H11-N1-C2-O3 0°; N1-C2-C4-C5 -179°; C5-C6-C7-O8 112°; C6-C7-O8-H16 62°	0.00
2	H11-N1-C2-O3 -180°; N1-C2-C4-C5 -180°; C5-C6-C7-O8 0°; C6-C7-O8-H16 179°	0.78
3	H11-N1-C2-O3 -10°; N1-C2-C4-C5 30°; C5-C6-C7-O8 -112°; C6-C7-O8-H16 -62°	6.46
4	H11-N1-C2-O3 -161°; N1-C2-C4-C5 26°; C5-C6-C7-O8 10°; C6-C7-O8-H16 70°	6.58
5	H11-N1-C2-O3 -163°; N1-C2-C4-C5 25°; C5-C6-C7-O8 -6°; C6-C7-O8-H16 176°	6.84